Tautomers (calculated, gas phase, 298.15 K, ±3 kJ/mol)

{"tautomer_a": "CC(C)(C)C(CS(C)(=O)=O)=C(O)NCS", "tautomer_b": "CC(C)(C)C(CS(C)(=O)=O)C(=O)NCS", "delta_h_a_to_b_kj_per_mol": -120.0, "delta_g_a_to_b_kj_per_mol": -122.5}
{"tautomer_a": "CC(C)(C)C(CS(C)(=O)=O)C(O)=NCS", "tautomer_b": "CC(C)(C)C(CS(C)(=O)=O)C(=O)NCS", "delta_h_a_to_b_kj_per_mol": -58.3, "delta_g_a_to_b_kj_per_mol": -60.2}
{"tautomer_a": "C#CC=NCNC(=C)O", "tautomer_b": "C#CC=NCNC(C)=O", "delta_h_a_to_b_kj_per_mol": -98.1, "delta_g_a_to_b_kj_per_mol": -101.3}
{"tautomer_a": "C#CC=NCN=C(C)O", "tautomer_b": "C#CC=NCNC(C)=O", "delta_h_a_to_b_kj_per_mol": -45.3, "delta_g_a_to_b_kj_per_mol": -48.5}
{"tautomer_a": "CC(C)C1CCCC(=CO)C1", "tautomer_b": "CC(C)C1CCCC(C=O)C1", "delta_h_a_to_b_kj_per_mol": -32.5, "delta_g_a_to_b_kj_per_mol": -33.1}
{"tautomer_a": "CC(=O)OCN=C(O)C(N)c1ccc(Cl)cc1", "tautomer_b": "CC(=O)OCNC(=O)C(N)c1ccc(Cl)cc1", "delta_h_a_to_b_kj_per_mol": -62.7, "delta_g_a_to_b_kj_per_mol": -62.9}
{"tautomer_a": "CC(=O)OCNC(O)C(=N)c1ccc(Cl)cc1", "tautomer_b": "CC(=O)OCNC(=O)C(N)c1ccc(Cl)cc1", "delta_h_a_to_b_kj_per_mol": -92.4, "delta_g_a_to_b_kj_per_mol": -93.5}
{"tautomer_a": "C=C(O)OCNC(O)=C(N)c1ccc(Cl)cc1", "tautomer_b": "CC(=O)OCNC(=O)C(N)c1ccc(Cl)cc1", "delta_h_a_to_b_kj_per_mol": -209.4, "delta_g_a_to_b_kj_per_mol": -210.1}
{"tautomer_a": "C=C(O)OCNC(=O)C(N)c1ccc(Cl)cc1", "tautomer_b": "CC(=O)OCNC(=O)C(N)c1ccc(Cl)cc1", "delta_h_a_to_b_kj_per_mol": -110.6, "delta_g_a_to_b_kj_per_mol": -114.4}
{"tautomer_a": "CC(C)C1CC(F)=C(O)O1", "tautomer_b": "CC(C)C1CC(F)C(=O)O1", "delta_h_a_to_b_kj_per_mol": -116.3, "delta_g_a_to_b_kj_per_mol": -114.8}